# Geometry (calculated, isolated molecules, Å, at the energy minimum)

## C=C(O)/C=C/P(C)C, C6H11OP

19
C=C(O)/C=C/P(C)C
H -0.6638 0.9639 1.6885
H 0.8969 -1.1769 4.3140
H -0.1547 0.3069 3.9551
C 0.5488 -0.7235 2.2721
H 1.3344 2.1154 -1.7999
H 1.1461 0.5482 -2.6122
H -2.0472 0.3458 -3.1392
H 0.6152 -0.8442 -0.4252
H 0.2717 1.9749 -3.2022
P -0.7963 1.1059 -1.2044
H -0.9594 -0.9369 -2.5719
C -0.0802 0.1453 1.2851
C 0.6301 1.4608 -2.3105
H -2.4674 -0.5884 -1.7020
C 0.0243 -0.0165 -0.0415
C -1.6410 -0.1459 -2.2554
O 1.2645 -1.7467 1.7236
H 1.6514 -2.2637 2.4339
C 0.4265 -0.5245 3.5918

Rotational constants (GHz): 3.774, 0.709, 0.704

## C=C(O)/C=C\P(C)C, C6H11OP

19
C=C(O)/C=C\P(C)C
C 2.0304 -0.3299 -1.0723
H 2.3800 0.4641 0.8693
C 0.3118 0.2956 0.6986
H -1.5015 -2.1160 1.1894
C -2.0248 -1.1647 1.1174
C -2.1529 1.4388 0.0814
C 1.5636 0.1655 0.2221
H 3.7115 -0.7310 -2.2803
H -2.0148 -0.6755 2.0924
H -2.1349 1.7543 1.1255
O 1.1609 -0.7522 -2.0224
H 0.2096 0.6944 1.7058
H 0.2457 -0.6674 -1.7106
H 4.0531 -0.0380 -0.5872
H -3.1873 1.2952 -0.2292
H -1.7144 2.2204 -0.5358
H -3.0567 -1.3605 0.8281
P -1.2271 -0.1231 -0.1610
C 3.3478 -0.3699 -1.3311

Rotational constants (GHz): 3.559, 0.867, 0.852